Bonds broken and formed, computed (isolated molecules, 298.15 K, bond dissociation enthalpies in kJ/mol, from a machine-learned potential, ±3 kJ/mol)

C(#Cc1cccc2cccnc12)c1ccccn1 + ClCl (chlorine) → Clc1ccnc(C#Cc2cccc3cccnc23)c1 + Cl (hydrogen chloride)
Broken: C-H in C(#Cc1cccc2cccnc12)c1ccccn1 468.6, Cl-Cl in ClCl (chlorine) 242.0
Formed: C-Cl in Clc1ccnc(C#Cc2cccc3cccnc23)c1 401.3, H-Cl in Cl (hydrogen chloride) 431.1
ΔH = 710.6 - 832.4 = -121.8 kJ/mol

COC(O)(Cl)C[Si](C)(C)C + CCl (chloromethane) → C (methane) + C[Si](C)(C)CC(O)(Cl)OCCl
Broken: H-C in COC(O)(Cl)C[Si](C)(C)C 412.2, C-Cl in CCl (chloromethane) 349.7
Formed: H-C in C (methane) 438.0, C-Cl in C[Si](C)(C)CC(O)(Cl)OCCl 345.2
ΔH = 761.9 - 783.2 = -21.3 kJ/mol